**Bond lengths and angles (computed, isolated molecules, atoms numbered as in the SMILES, hydrogens last)**

**C[P@@](CO)c1cnnn1C(F)(F)S(C)(=O)=O**

bond     length (Å)
C1-P2    1.831
P2-C3    1.862
C3-O4    1.407
P2-C5    1.825
C5:C6    1.376
C6:N7    1.363
N7:N8    1.289
N8:N9    1.363
N9-C10   1.424
C10-F11  1.330
C10-F12  1.332
C10-S13  1.864
S13-C14  1.757
S13=O15  1.425
S13=O16  1.434
N9:C5    1.373

angle       value (degrees)
C1-P2-C3    98.0
C1-P2-C5    97.3
C3-P2-C5    100.2
P2-C3-O4    115.5
P2-C5-C6    129.7
P2-C5-N9    127.9
C6-C5-N9    101.9
C5-C6-N7    110.3
C6-N7-N8    109.0
N7-N8-N9    107.1
N8-N9-C10   116.4
N8-N9-C5    111.5
C10-N9-C5   130.4
N9-C10-F11  109.6

**C[S@@](=O)[C@H]1C[N@@]1S**

bond   length (Å)
C1-S2  1.798
S2=O3  1.487
S2-C4  1.796
C4-C5  1.487
C5-N6  1.457
N6-S7  1.716
N6-C4  1.453

angle     value (degrees)
C1-S2-O3  108.0
C1-S2-C4  96.8
O3-S2-C4  107.8
S2-C4-C5  116.5
S2-C4-N6  125.1
C5-C4-N6  59.4
C4-C5-N6  59.1
C5-N6-S7  121.7
C5-N6-C4  61.5
S7-N6-C4  124.9